Bond dissociation enthalpies (computed, gas phase, 298.15 K, ±0.5 kcal/mol)

**OC(c1ccccc1)C(F)(F)F**

bond	radicals formed	bond dissociation enthalpy (kcal/mol)
C-C	O[CH]c1ccccc1 + F[C](F)F	82.9
C-O	[OH] + FC(F)(F)[CH]c1ccccc1	83.8
C-H	O[C](c1ccccc1)C(F)(F)F + [H]	86.3
C-C	O[CH]C(F)(F)F + [c]1ccccc1	99.2
O-H	[O]C(c1ccccc1)C(F)(F)F + [H]	108.8
C-H	OC(c1c[c]ccc1)C(F)(F)F + [H]	112.9
C-H	OC(c1cc[c]cc1)C(F)(F)F + [H]	112.9
C-H	OC(c1[c]cccc1)C(F)(F)F + [H]	113.2
C-F	OC([C](F)F)c1ccccc1 + [F]	127.9

**CC(C)(C)NCn1cnnc1F**

bond	radicals formed	bond dissociation enthalpy (kcal/mol)
C-N	[CH2]NC(C)(C)C + FC1=NN=C[N]1	78.0
C-N	CC(C)(C)[NH] + [CH2]n1cnnc1F	81.0
C-C	[CH3] + C[C](C)NCn1cnnc1F	82.6
C-N	C[C](C)C + [NH]Cn1cnnc1F	85.0
C-H	CC(C)(C)N[CH]n1cnnc1F + [H]	92.8
N-H	CC(C)(C)[N]Cn1cnnc1F + [H]	98.6
C-H	[CH2]C(C)(C)NCn1cnnc1F + [H]	101.8
C-H	CC(C)(C)NCn1[c]nnc1F + [H]	118.0
C-F	CC(C)(C)NCn1[c]nnc1 + [F]	129.6

**NCSCO**

bond	radicals formed	bond dissociation enthalpy (kcal/mol)
C-S	[CH2]N + OC[S]	69.8
C-S	NC[S] + [CH2]O	73.4
C-N	[NH2] + [CH2]SCO	81.9
C-O	[CH2]SCN + [OH]	89.0
C-H	N[CH]SCO + [H]	90.2
C-H	NCS[CH]O + [H]	90.4
N-H	[NH]CSCO + [H]	100.0
O-H	NCSC[O] + [H]	104.2

**COC(=O)c1ccc(Br)o1**

bond	radicals formed	bond dissociation enthalpy (kcal/mol)
C-Br	COC(=O)c1cc[c]o1 + [Br]	85.7
C-O	[CH3] + [O]C(=O)c1ccc(Br)o1	89.2
C-H	[CH2]OC(=O)c1ccc(Br)o1 + [H]	99.4
C-O	C[O] + O=[C]c1ccc(Br)o1	99.7
C-C	CO[C]=O + Brc1cc[c]o1	114.3
C-H	COC(=O)c1[c]cc(Br)o1 + [H]	120.9
C-H	COC(=O)c1c[c]c(Br)o1 + [H]	121.4

**CON1CCC(F)C1**

bond	radicals formed	bond dissociation enthalpy (kcal/mol)
N-O	C[O] + FC1CC[N]C1	51.7
C-O	[CH3] + [O]N1CCC(F)C1	52.8
C-H	CON1[CH]C(F)CC1 + [H]	92.2
C-H	CON1[CH]CC(F)C1 + [H]	95.1
C-H	[CH2]ON1CCC(F)C1 + [H]	96.4
C-H	CON1C[CH]C(F)C1 + [H]	99.8
C-H	CON1CC[C](F)C1 + [H]	99.9
C-F	CON1C[CH]CC1 + [F]	113.0

**N#Cc1ccc(CCCC2CC2)cc1**

bond	radicals formed	bond dissociation enthalpy (kcal/mol)
C-C	[CH2]c1ccc(C#N)cc1 + [CH2]CC1CC1	77.1
C-H	N#Cc1ccc([CH]CCC2CC2)cc1 + [H]	86.7
C-C	[CH2]Cc1ccc(C#N)cc1 + [CH2]C1CC1	87.2
C-H	N#Cc1ccc(CC[CH]C2CC2)cc1 + [H]	96.3
C-C	[CH2]CCc1ccc(C#N)cc1 + [CH]1CC1	98.7
C-H	N#Cc1ccc(C[CH]CC2CC2)cc1 + [H]	99.4
C-C	N#Cc1cc[c]cc1 + [CH2]CCC1CC1	104.0
C-H	N#Cc1ccc(CCC[C]2CC2)cc1 + [H]	105.7
C-H	N#Cc1ccc(CCCC2[CH]C2)cc1 + [H]	108.9
C-H	N#Cc1c[c]c(CCCC2CC2)cc1 + [H]	113.2
C-H	N#Cc1[c]cc(CCCC2CC2)cc1 + [H]	114.2
C-C	[C]#N + [c]1ccc(CCCC2CC2)cc1	134.5